## Bond dissociation enthalpies, calculated (isolated molecules, 298.15 K, some bonds left out, from a machine-learned potential, ±0.02 eV)

### CC(=O)C=C(O)c1ccc(Cl)cc1

bond	radicals formed	bond dissociation enthalpy (eV)
C-H	CC(=O)[C]=C(O)c1ccc(Cl)cc1 + hydrogen atom, [H]	4.997
C-H	CC(=O)C=C(O)c1c[c]c(Cl)cc1 + hydrogen atom, [H]	4.969
C-O	CC(=O)C=[C]c1ccc(Cl)cc1 + hydroxyl radical, [OH]	4.921
C-H	CC(=O)C=C(O)c1[c]cc(Cl)cc1 + hydrogen atom, [H]	4.860
C-C	acetyl radical, C[C]=O + [CH]=C(O)c1ccc(Cl)cc1	4.761
C-Cl	CC(=O)C=C(O)c1cc[c]cc1 + chlorine atom, [Cl]	4.207
C-H	[CH2]C(=O)C=C(O)c1ccc(Cl)cc1 + hydrogen atom, [H]	4.156
O-H	CC(=O)C=C([O])c1ccc(Cl)cc1 + hydrogen atom, [H]	4.145
C-C	methyl radical, [CH3] + O=[C]C=C(O)c1ccc(Cl)cc1	3.878

### NCc1cc(C=O)ccc1S

bond	radicals formed	bond dissociation enthalpy (eV)
C-H	NCc1cc(C=O)c[c]c1S + hydrogen atom, [H]	4.926
C-H	NCc1cc(C=O)[c]cc1S + hydrogen atom, [H]	4.920
C-H	NCc1[c]c(C=O)ccc1S + hydrogen atom, [H]	4.910
N-H	[NH]Cc1cc(C=O)ccc1S + hydrogen atom, [H]	4.421
C-C	NCc1c[c]ccc1S + formyl radical, [CH]=O	4.350
C-C	[CH2]N + O=Cc1c[c]c(S)cc1	4.250
C-H	NCc1cc([C]=O)ccc1S + hydrogen atom, [H]	3.947
C-S	NCc1[c]ccc(C=O)c1 + sulfanyl radical, [SH]	3.916
S-H	NCc1cc(C=O)ccc1[S] + hydrogen atom, [H]	3.617
C-H	N[CH]c1cc(C=O)ccc1S + hydrogen atom, [H]	3.544
C-N	amino radical, [NH2] + [CH2]c1cc(C=O)ccc1S	3.263

### CC(O)=CC(=O)O

bond	radicals formed	bond dissociation enthalpy (eV)
C-O	C[C]=CC(=O)O + hydroxyl radical, [OH]	5.184
C-H	CC(O)=[C]C(=O)O + hydrogen atom, [H]	5.108
C-C	[CH]=C(C)O + O=[C]O	5.076
O-H	CC(O)=CC([O])=O + hydrogen atom, [H]	4.898
C-O	CC(O)=C[C]=O + hydroxyl radical, [OH]	4.857
C-C	methyl radical, [CH3] + O=C(O)C=[C]O	4.577
C-H	[CH2]C(O)=CC(=O)O + hydrogen atom, [H]	3.975

### CC(=O)OC(C)OC(C)=O

bond	radicals formed	bond dissociation enthalpy (eV)
C-H	[CH2]C(OC(C)=O)OC(C)=O + hydrogen atom, [H]	4.516
C-H	C[C](OC(C)=O)OC(C)=O + hydrogen atom, [H]	4.414
C-H	[CH2]C(=O)OC(C)OC(C)=O + hydrogen atom, [H]	4.273
C-O	acetyl radical, C[C]=O + CC(=O)OC(C)[O]	4.224
C-C	CC(=O)O[CH]OC(C)=O + methyl radical, [CH3]	4.096
C-C	methyl radical, [CH3] + CC(=O)OC(C)O[C]=O	4.078
C-O	CC([O])=O + C[CH]OC(C)=O	3.945